Bond strengths of N#CC1CCC(C2CC2)C1, calculated (gas phase, 298.15 K, ±2 kJ/mol)

bond: radicals formed | bond dissociation enthalpy (kJ/mol)
- C-C: [C]#N + [CH]1CCC(C2CC2)C1 | 494.4
- C-H: N#CC1CCC(C2[CH]C2)C1 + hydrogen atom ([H]) | 455.6
- C-H: N#CC1CCC([C]2CC2)C1 + hydrogen atom ([H]) | 444.8
- C-H: N#CC1[CH]CC(C2CC2)C1 + hydrogen atom ([H]) | 412.6
- C-H: N#CC1[CH]C(C2CC2)CC1 + hydrogen atom ([H]) | 411.2
- C-H: N#CC1C[CH]C(C2CC2)C1 + hydrogen atom ([H]) | 405.4
- C-C: N#CC1C[CH]CC1 + [CH]1CC1 | 399.3
- C-H: N#CC1CC[C](C2CC2)C1 + hydrogen atom ([H]) | 390.4
- C-H: N#C[C]1CCC(C2CC2)C1 + hydrogen atom ([H]) | 368.4